Calculated reaction thermochemistry (isolated molecules, 298.15 K, from a machine-learned potential, ±3 kJ/mol)

reaction,heat of reaction (kJ/mol),Gibbs energy of reaction (kJ/mol)
CC(=O)CC(=O)O + [H][H] (hydrogen) = CC(O)CC(=O)O,-75,-36
CC(=O)CC(=O)O + CO (methanol) = COC(=O)CC(C)=O + O (water),-20,-16
CC(=O)CC(=O)O + CN (methylamine) = CN=C(C)CC(=O)O + O (water),-14,-9
CC(=O)CC(=O)O + NO (hydroxylamine) = CC(CC(=O)O)=NO + O (water),-49,-43
C#CCCC(OC(C)=O)c1ccncc1 + O[N+](=O)[O-] (nitric acid) = C#CCCC(OC(C)=O)c1ccncc1[N+](=O)[O-] + O (water),-104,-96
C#CCCC(OC(C)=O)c1ccncc1 + [H][H] (hydrogen) = C=CCCC(OC(C)=O)c1ccncc1,-167,-129
C#CCCC(OC(C)=O)c1ccncc1 + ClCl (chlorine) = C#CCCC(OC(=O)CCl)c1ccncc1 + Cl (hydrogen chloride),-95,-90
C#CCCC(OC(C)=O)c1ccncc1 + O[N+](=O)[O-] (nitric acid) = C#CCCC(OC(C)=O)c1ccnc([N+](=O)[O-])c1 + O (water),-122,-115
COC1CCCC(Br)N1 + N (ammonia) = COC1CCCC(N)N1 + Br (hydrogen bromide),19,22
COC1CCCC(Br)N1 + ClCl (chlorine) = COC1(Cl)CCCC(Br)N1 + Cl (hydrogen chloride),-135,-132
COC1CCCC(Br)N1 = COC1CCC=CN1 + Br (hydrogen bromide),74,27
COC1CCCC(Br)N1 + Cl (hydrogen chloride) = COC1CCCC(Cl)N1 + Br (hydrogen bromide),10,10
CS(=O)(=O)c1ccc2nc(C#N)[nH]c2c1 + O[N+](=O)[O-] (nitric acid) = CS(=O)(=O)c1ccc2nc(C#N)[nH]c2c1[N+](=O)[O-] + O (water),-92,-83
CS(=O)(=O)c1ccc2nc(C#N)[nH]c2c1 + ClCl (chlorine) = CS(=O)(=O)c1cc2[nH]c(C#N)nc2cc1Cl + Cl (hydrogen chloride),-103,-99
CS(=O)(=O)c1ccc2nc(C#N)[nH]c2c1 + C (methane) = C#N (hydrogen cyanide) + Cc1nc2ccc(S(C)(=O)=O)cc2[nH]1,-3,-7
CS(=O)(=O)c1ccc2nc(C#N)[nH]c2c1 + O[N+](=O)[O-] (nitric acid) = CS(=O)(=O)c1cc2[nH]c(C#N)nc2cc1[N+](=O)[O-] + O (water),-91,-83
N#CCCO[SiH3] + C (methane) = C#N (hydrogen cyanide) + CCCO[SiH3],37,36
N#CCCO[SiH3] + O (water) = NC(=O)CCO[SiH3],-78,-29
N#CCCO[SiH3] + C (methane) = CCC#N + CO[SiH3],20,12
N#CCCO[SiH3] + ClCl (chlorine) = N#CC(Cl)CO[SiH3] + Cl (hydrogen chloride),-97,-95
CC(C)(CCN)C1CC1 + ClCl (chlorine) = CC(C)(CCN)C1(Cl)CC1 + Cl (hydrogen chloride),-125,-118
CC(C)(CCN)C1CC1 + [H][H] (hydrogen) = CC(C)C(C)(C)CCN,-148,-113
CC(C)(CCN)C1CC1 + [H][H] (hydrogen) = CCCC(C)(C)CCN,-152,-119
CC(C)(CCN)C1CC1 + C (methane) = CC (ethane) + CC(CCN)C1CC1,11,7
O=C(NCC(F)(F)F)OCC(F)(F)F + O (water) = NCC(F)(F)F + O=C(O)OCC(F)(F)F,28,21
O=C(NCC(F)(F)F)OCC(F)(F)F + C (methane) = CCNC(=O)OCC(F)(F)F + FC(F)F (fluoroform),26,17
O=C(NCC(F)(F)F)OCC(F)(F)F + C (methane) = CC(F)(F)F + COC(=O)NCC(F)(F)F,-5,-14
O=C(NCC(F)(F)F)OCC(F)(F)F + O (water) = O=C(O)NCC(F)(F)F + OCC(F)(F)F,5,-3
CSN1CCOC([N+](=O)[O-])C1 + ClCl (chlorine) = O=[N+]([O-])C1CN(SCCl)CCO1 + Cl (hydrogen chloride),-104,-102
CSN1CCOC([N+](=O)[O-])C1 + 3 [H][H] (hydrogen) = CSN1CCOC(N)C1 + 2 O (water),-461,-448
CSN1CCOC([N+](=O)[O-])C1 + ClCl (chlorine) = CSN1CCOC(Cl)([N+](=O)[O-])C1 + Cl (hydrogen chloride),-110,-108
CC(=CCN)CO + Br (hydrogen bromide) = CC(CO)C(Br)CN,-71,-27
CC(=CCN)CO + Cl (hydrogen chloride) = CC(CO)C(Cl)CN,-70,-21
CC(=CCN)CO + [H][H] (hydrogen) = CC(CO)CCN,-120,-82
CC(=CCN)CO + Cl (hydrogen chloride) = CC(Cl)(CO)CCN,-69,-23
C=CC(N)C(=O)OCCC + BrBr (bromine) = CCCOC(=O)C(N)C(Br)CBr,-133,-83
C=CC(N)C(=O)OCCC + [H][H] (hydrogen) = CCCOC(=O)C(N)CC,-130,-95
C=CC(N)C(=O)OCCC + O (water) = CCCOC(=O)C(N)C(C)O,-66,-15
C=CC(N)C(=O)OCCC + ClCl (chlorine) = C=CC(N)(Cl)C(=O)OCCC + Cl (hydrogen chloride),-136,-129
CCNS(=O)(=O)CS + ClCl (chlorine) = CC(Cl)NS(=O)(=O)CS + Cl (hydrogen chloride),-127,-123
CCNS(=O)(=O)CS + C (methane) = CC (ethane) + CNS(=O)(=O)CS,19,16
CCNS(=O)(=O)CS + ClCl (chlorine) = O=S(=O)(CS)NCCCl + Cl (hydrogen chloride),-116,-113
OCC1CCC(F)CC1 + C (methane) = CC1CCC(F)CC1 + CO (methanol),22,15
OCC1CCC(F)CC1 = O=CC1CCC(F)CC1 + [H][H] (hydrogen),72,36
OCC1CCC(F)CC1 + ClCl (chlorine) = OCC1CCC(F)(Cl)CC1 + Cl (hydrogen chloride),-140,-137
OCC1CCC(F)CC1 + ClCl (chlorine) = OCC1CCC(F)C(Cl)C1 + Cl (hydrogen chloride),-125,-123